Electron affinities of radicals (calculated, gas phase, 298.15 K, machine-learned potential, ±2 kJ/mol)

| radical | anion | electron affinity (kJ/mol) |
| --- | --- | --- |
| [NH]CC1CC(CN)C(=O)O1 | [NH-]CC1CC(CN)C(=O)O1 | 129.5 |
| [NH]CC1CC(CN)OC1=O | [NH-]CC1CC(CN)OC1=O | 148.1 |
| NC[C]1CC(CN)OC1=O | NC[C-]1CC(CN)OC1=O | 179.3 |